**Conformers (calculated, isolated molecules, atoms numbered as in the SMILES, hydrogens last, machine-learned potential, ±0.4 kJ/mol)**

NCc1ccc(N)cc1:

conformer	shape	energy above the lowest (kJ/mol)
1	H10-N1-C2-C3 -57°; N1-C2-C3-C4 -89°; C5-C6-N7-H16 -28°	0.0
2	H10-N1-C2-C3 64°; N1-C2-C3-C4 -133°; C5-C6-N7-H16 156°	0.4

CC(=O)CCO[SiH2]CO:

conformer	shape	energy above the lowest (kJ/mol)
1	C1-C2-C4-C5 160°; C2-C4-C5-O6 -67°; C4-C5-O6-Si7 150°; C5-O6-Si7-C8 -77°; O6-Si7-C8-O9 57°; hydrogen bond O9-H···O3 1.92 Å	0.0
2	C1-C2-C4-C5 164°; C2-C4-C5-O6 -68°; C4-C5-O6-Si7 155°; C5-O6-Si7-C8 -58°; O6-Si7-C8-O9 -56°; hydrogen bond O9-H···O3 1.95 Å	2.4
3	C1-C2-C4-C5 -66°; C2-C4-C5-O6 -48°; C4-C5-O6-Si7 -88°; C5-O6-Si7-C8 69°; O6-Si7-C8-O9 62°; hydrogen bond O9-H···O3 1.95 Å	8.0
4	C1-C2-C4-C5 177°; C2-C4-C5-O6 -176°; C4-C5-O6-Si7 -105°; C5-O6-Si7-C8 74°; O6-Si7-C8-O9 -62°	15.6

C[C@H](OCS(N)(=O)=O)[Si@](C)(CC(C)(C)C)[C@H]1CS[C@](F)(C(=O)O)O1:

conformer	shape	energy above the lowest (kJ/mol)
1	C1-C2-O3-C4 82°; C2-O3-C4-S5 89°; O3-C4-S5-N6 56°; C4-S5-N6-H31 -65°; C1-C2-Si9-C10 -59°	0.0
2	C1-C2-O3-C4 82°; C2-O3-C4-S5 89°; O3-C4-S5-N6 56°; C4-S5-N6-H31 69°; C1-C2-Si9-C10 174°	1.6
3	C1-C2-O3-C4 117°; C2-O3-C4-S5 -80°; O3-C4-S5-N6 -176°; C4-S5-N6-H31 117°; C1-C2-Si9-C10 57°	6.3
4	C1-C2-O3-C4 122°; C2-O3-C4-S5 -79°; O3-C4-S5-N6 -177°; C4-S5-N6-H31 115°; C1-C2-Si9-C10 180°	10.9
5	C1-C2-O3-C4 131°; C2-O3-C4-S5 -87°; O3-C4-S5-N6 -63°; C4-S5-N6-H31 110°; C1-C2-Si9-C10 179°	11.9